# Computed torsional energies (gas phase, the rest relaxed at each angle, atoms numbered as in the SMILES, hydrogens last, machine-learned potential, ±0.4 kJ/mol)

## O=C1C=CC=C[C@@H]1c1ccc(Cl)cc1

C6-C7-C8-C9 angle (degrees)  relative energy (kJ/mol)
0                            3
15                           7
30                           10
45                           11
60                           9
75                           7
90                           6
105                          4
120                          2
135                          1
150                          0
165                          1
180                          3
195                          7
210                          11
225                          11
240                          9
255                          7
270                          6
285                          5
300                          2
315                          0
330                          0
345                          1

## ClC[C@@H]1C=N1

Cl1-C2-C3-C4 angle (degrees)  relative energy (kJ/mol)
0                             3
15                            4
30                            6
45                            10
60                            14
75                            15
90                            13
105                           9
120                           5
135                           3
150                           3
165                           4
180                           7
195                           9
210                           9
225                           6
240                           3
255                           1
270                           0
285                           1
300                           2
315                           3
330                           4
345                           3

## C/C=C/c1ccc(C)cc1

C2-C3-C4-C5 angle (degrees)  relative energy (kJ/mol)
0                            0
15                           0
30                           1
45                           4
60                           8
75                           13
90                           14
105                          13
120                          8
135                          4
150                          1
165                          0
180                          0
195                          0
210                          1
225                          4
240                          8
255                          13
270                          14
285                          13
300                          8
315                          4
330                          1
345                          0

## CC(=O)[C@@H]1C=C([S@@](C)=O)C1

C1-C2-C4-C5 angle (degrees)  relative energy (kJ/mol)
0                            6
15                           4
30                           2
45                           3
60                           3
75                           3
90                           5
105                          6
120                          7
135                          5
150                          3
165                          1
180                          0
195                          1
210                          3
225                          4
240                          4
255                          3
270                          2
285                          2
300                          3
315                          4
330                          6
345                          7

## O=[N+]([O-])Cc1ccccc1

N2-C4-C5-C6 angle (degrees)  relative energy (kJ/mol)
0                            7
15                           7
30                           6
45                           4
60                           2
75                           0
90                           0
105                          0
120                          2
135                          4
150                          5
165                          7
180                          7
195                          7
210                          5
225                          4
240                          2
255                          0
270                          0
285                          0
300                          2
315                          4
330                          6
345                          7